Bonds broken and formed, computed (isolated molecules, 298.15 K, bond dissociation enthalpies in kcal/mol, from a machine-learned potential, ±0.6 kcal/mol)

COC(=O)C1CCCCC1CN + N → NCC1CCCCC1C(N)=O + CO
Broken: C-O in COC(=O)C1CCCCC1CN 100.8, N-H in N 107.2
Formed: C-N in NCC1CCCCC1C(N)=O 100.5, O-H in CO 104.7
ΔH = 208.0 - 205.2 = 2.8 kcal/mol

CC(=O)OCOC(=O)C(N)Cc1ccccc1 + BrBr → CC(=O)OBr + NC(Cc1ccccc1)C(=O)OCBr
Broken: O-C in CC(=O)OCOC(=O)C(N)Cc1ccccc1 89.8, Br-Br in BrBr 46.0
Formed: O-Br in CC(=O)OBr 42.5, C-Br in NC(Cc1ccccc1)C(=O)OCBr 69.1
ΔH = 135.8 - 111.6 = 24.2 kcal/mol